# Reaction enthalpies from bond strengths (computed, isolated molecules, 298.15 K, bond dissociation enthalpies in kcal/mol, ±0.6 kcal/mol)

C=Cc1ccc(NC(C)=O)s1 + CCl → C=CC + CC(=O)Nc1ccc(Cl)s1: ΔH 6.7 kcal/mol
  broken: C-C in C=Cc1ccc(NC(C)=O)s1 122.2, C-Cl in CCl 83.6
  formed: C-C in C=CC 101.1, C-Cl in CC(=O)Nc1ccc(Cl)s1 98.0

CC(=O)Oc1ccc(Br)s1 + ClCl → O=C(CCl)Oc1ccc(Br)s1 + Cl: ΔH -22.3 kcal/mol
  broken: C-H in CC(=O)Oc1ccc(Br)s1 98.1, Cl-Cl in ClCl 57.8
  formed: C-Cl in O=C(CCl)Oc1ccc(Br)s1 75.2, H-Cl in Cl 103.0